# Calculated conformers (gas phase, atoms numbered as in the SMILES, hydrogens last, ±0.1 kcal/mol)

## CC(C)(C)/C=C\C=C/N

conformer: shape | ΔE (kcal/mol)
1: C1-C2-C5-C6 -177°; C5-C6-C7-C8 174°; C7-C8-N9-H23 -156° | 0.00
2: C1-C2-C5-C6 121°; C5-C6-C7-C8 176°; C7-C8-N9-H23 -24° | 0.63
3: C1-C2-C5-C6 129°; C5-C6-C7-C8 67°; C7-C8-N9-H23 20° | 2.26

## CC(C)(C)/C=C\C=C\N

1: C1-C2-C5-C6 -180°; C5-C6-C7-C8 180°; C7-C8-N9-H23 151° | 0.00
2: C1-C2-C5-C6 0°; C5-C6-C7-C8 180°; C7-C8-N9-H23 19° | 0.57
3: C1-C2-C5-C6 143°; C5-C6-C7-C8 53°; C7-C8-N9-H23 -16° | 4.66